Computed isomers (isolated molecules, 298.15 K)

C12H10FNO2 (±1.1 kJ/mol):

| isomer | relative enthalpy (kJ/mol) |
| --- | --- |
| O=[N+]([O-])[C@@H]1C=C[C@@H](c2ccc(F)cc2)C=C1 | 5.1 |
| O=[N+]([O-])[C@@H]1C=C[C@H](c2ccc(F)cc2)C=C1 | 0.0 |

C13H25BN2O2S (±1.2 kJ/mol):

| isomer | relative enthalpy (kJ/mol) |
| --- | --- |
| OB(O)N1CC[C@H](SCN2CCCC[C@H]3C[C@@H]3C2)C1 | 19.2 |
| OB(O)N1CC[C@H](SCN2CCCC[C@@H]3C[C@H]3C2)C1 | 15.8 |
| OB(O)N1CC[C@H](SCN2CCCC[C@H]3C[C@H]3C2)C1 | 1.8 |
| OB(O)N1CC[C@H](SCN2CCCC[C@@H]3C[C@@H]3C2)C1 | 0.0 |

C10H13BO4 (±1 kJ/mol):

| isomer | relative enthalpy (kJ/mol) |
| --- | --- |
| COc1ccc(CO/C=C/B(O)O)cc1 | 3.1 |
| COc1ccc(CO/C=C\B(O)O)cc1 | 0.0 |

C9H11NO4S (±3 kJ/mol):

| isomer | relative enthalpy (kJ/mol) |
| --- | --- |
| CS(=O)(=O)COC(=O)c1cccc(N)c1 | 38.6 |
| O=C(O)CNS(=O)(=O)Cc1ccccc1 | 0.0 |

C9H11BO3 (±2 kJ/mol):

| isomer | relative enthalpy (kJ/mol) |
| --- | --- |
| COc1ccc(BCC(=O)O)cc1 | 249.7 |
| CC(=O)OBCOc1ccccc1 | 178.5 |
| CC(=O)OCBOc1ccccc1 | 153.7 |
| OB(O)[C@H]1C[C@H]1Oc1ccccc1 | 49.3 |
| OB(O)[C@H]1O[C@@H]1Cc1ccccc1 | 45.5 |
| Cc1ccc([C@H]2O[C@@H]2B(O)O)cc1 | 35.7 |
| OB(O)C1=CCC[C@H]1c1ccco1 | 35.0 |
| OB(O)[C@H]1CCC=C1c1ccco1 | 31.2 |
| OB(O)CO/C=C/c1ccccc1 | 28.5 |
| OB(O)/C=C\OCc1ccccc1 | 17.8 |
| OB(O)/C=C\[C@H](O)c1ccccc1 | 3.1 |
| OB(O)[C@H](O)/C=C/c1ccccc1 | 0.0 |

C10H9FO (±0.9 kJ/mol):

| isomer | relative enthalpy (kJ/mol) |
| --- | --- |
| O=C(/C=C\c1ccccc1)CF | 23.6 |
| O=C(/C=C/c1ccccc1)CF | 0.0 |

C6H7F3O (±0.8 kJ/mol):

| isomer | relative enthalpy (kJ/mol) |
| --- | --- |
| C=CCO/C=C\C(F)(F)F | 14.9 |
| C=CCO/C=C/C(F)(F)F | 0.0 |

C8H12O3 (±2 kJ/mol):

| isomer | relative enthalpy (kJ/mol) |
| --- | --- |
| CC#CCOCOCC(C)=O | 193.2 |
| C=CC[C@H](OC(C)=O)[C@H]1CO1 | 88.5 |
| COC/C=C/C(=O)CC(C)=O | 61.6 |
| C=CCC(=O)C(=O)CCCO | 49.0 |
| CC(C)/C=C/C(=O)OCC=O | 0.0 |